## Computed bond dissociation enthalpies (gas phase, 298.15 K, some bonds left out, ±0.4 kcal/mol)

### O=CCC(=O)CO

| bond | radicals formed | bond dissociation enthalpy (kcal/mol) |
| --- | --- | --- |
| C-C | [CH]=O (formyl radical) + [CH2]C(=O)CO | 75.6 |
| C-C | [CH2]C=O + O=[C]CO | 77.5 |
| C-C | O=[C]CC=O + [CH2]O | 82.7 |
| C-O | [CH2]C(=O)CC=O + [OH] (hydroxyl radical) | 89.4 |
| C-H | O=[C]CC(=O)CO + [H] (hydrogen atom) | 89.8 |
| C-H | O=C[CH]C(=O)CO + [H] (hydrogen atom) | 90.0 |
| C-H | O=CCC(=O)[CH]O + [H] (hydrogen atom) | 80.0 |
| O-H | [O]CC(=O)CC=O + [H] (hydrogen atom) | 106.7 |

### O=CCC(=O)Cl

| bond | radicals formed | bond dissociation enthalpy (kcal/mol) |
| --- | --- | --- |
| C-C | [CH]=O (formyl radical) + [CH2]C(=O)Cl | 75.7 |
| C-C | [CH2]C=O + O=[C]Cl | 76.4 |
| C-Cl | O=[C]CC=O + [Cl] (chlorine atom) | 83.2 |
| C-H | O=[C]CC(=O)Cl + [H] (hydrogen atom) | 90.1 |
| C-H | O=C[CH]C(=O)Cl + [H] (hydrogen atom) | 94.7 |

### O=CCC(=O)F

| bond | radicals formed | bond dissociation enthalpy (kcal/mol) |
| --- | --- | --- |
| C-C | [CH]=O (formyl radical) + [CH2]C(=O)F | 76.4 |
| C-C | [CH2]C=O + O=[C]F | 86.2 |
| C-F | O=[C]CC=O + [F] (fluorine atom) | 120.6 |
| C-H | O=[C]CC(=O)F + [H] (hydrogen atom) | 90.6 |
| C-H | O=C[CH]C(=O)F + [H] (hydrogen atom) | 91.4 |

### O=CCC(=O)[N+](=O)[O-]

| bond | radicals formed | bond dissociation enthalpy (kcal/mol) |
| --- | --- | --- |
| C-C | [CH]=O (formyl radical) + [CH2]C(=O)[N+](=O)[O-] | 74.5 |
| C-H | O=[C]CC(=O)[N+](=O)[O-] + [H] (hydrogen atom) | 90.5 |
| C-H | O=C[CH]C(=O)[N+](=O)[O-] + [H] (hydrogen atom) | 94.9 |
| C-N | O=[C]CC=O + O=[N+][O-] | 50.3 |